# Bond dissociation enthalpies (computed, gas phase, 298.15 K, ±2 kJ/mol)

## OCCCc1cccc(F)c1

bond  radicals formed             bond dissociation enthalpy (kJ/mol)
C-F   OCCCc1c[c]ccc1 + [F]        529
C-H   OCCCc1cc[c]c(F)c1 + [H]     483
C-H   OCCCc1[c]c(F)ccc1 + [H]     481
C-H   OCCCc1[c]ccc(F)c1 + [H]     476
C-H   OCCCc1c[c]cc(F)c1 + [H]     472
O-H   [O]CCCc1cccc(F)c1 + [H]     439
C-C   [CH2]CCO + Fc1c[c]ccc1      435
C-H   OC[CH]Cc1cccc(F)c1 + [H]    418
C-H   O[CH]CCc1cccc(F)c1 + [H]    398
C-O   [OH] + [CH2]CCc1cccc(F)c1   397
C-H   OCC[CH]c1cccc(F)c1 + [H]    372
C-C   [CH2]O + [CH2]Cc1cccc(F)c1  367
C-C   [CH2]CO + [CH2]c1cccc(F)c1  328

## C=CCOC(=O)C(C)O

bond  radicals formed            bond dissociation enthalpy (kJ/mol)
C-H   [CH]=CCOC(=O)C(C)O + [H]   468
O-H   C=CCOC(=O)C(C)[O] + [H]    461
C-H   C=[C]COC(=O)C(C)O + [H]    460
C-H   [CH2]C(O)C(=O)OCC=C + [H]  431
C-O   C=CC[O] + CC(O)[C]=O       424
C-C   [CH]=C + [CH2]OC(=O)C(C)O  419
C-C   C=CCO[C]=O + C[CH]O        377
C-O   C=CCOC(=O)[CH]C + [OH]     375
C-H   C=C[CH]OC(=O)C(C)O + [H]   351
C-H   C=CCOC(=O)[C](C)O + [H]    344
C-C   C=CCOC(=O)[CH]O + [CH3]    320
C-O   [CH2]C=C + CC(O)C([O])=O   320

## OC(c1ccc(C(F)F)[nH]1)C1CCCCSC1

bond  radicals formed                          bond dissociation enthalpy (kJ/mol)
C-H   OC(c1[c]cc(C(F)F)[nH]1)C1CCCCSC1 + [H]   500
C-H   OC(c1c[c]c(C(F)F)[nH]1)C1CCCCSC1 + [H]   499
C-C   OC(c1cc[c][nH]1)C1CCCCSC1 + F[CH]F       478
C-C   O[CH]C1CCCCSC1 + FC(F)c1cc[c][nH]1       454
C-F   OC(c1ccc([CH]F)[nH]1)C1CCCCSC1 + [F]     450
O-H   [O]C(c1ccc(C(F)F)[nH]1)C1CCCCSC1 + [H]   434
C-H   OC(c1ccc(C(F)F)[nH]1)C1C[CH]CCSC1 + [H]  406
C-H   OC(c1ccc(C(F)F)[nH]1)C1CC[CH]CSC1 + [H]  406
C-H   OC(c1ccc(C(F)F)[nH]1)C1[CH]CCCSC1 + [H]  403
C-H   OC(c1ccc([C](F)F)[nH]1)C1CCCCSC1 + [H]   399
N-H   OC(C1=CC=C(C(F)F)[N]1)C1CCCCSC1 + [H]    395
C-H   OC(c1ccc(C(F)F)[nH]1)C1CCC[CH]SC1 + [H]  393
C-H   OC(c1ccc(C(F)F)[nH]1)C1[CH]SCCCC1 + [H]  393
C-H   OC([C]1CCCCSC1)c1ccc(C(F)F)[nH]1 + [H]   391
C-O   [OH] + FC(F)c1ccc([CH]C2CCCCSC2)[nH]1    351
C-H   O[C](c1ccc(C(F)F)[nH]1)C1CCCCSC1 + [H]   342
C-C   O[CH]c1ccc(C(F)F)[nH]1 + [CH]1CCCCSC1    307

## CC1CCC(Cl)C1

bond  radicals formed         bond dissociation enthalpy (kJ/mol)
C-H   [CH2]C1CCC(Cl)C1 + [H]  425
C-H   CC1[CH]CC(Cl)C1 + [H]   405
C-H   CC1[CH]C(Cl)CC1 + [H]   400
C-H   CC1C[CH]C(Cl)C1 + [H]   399
C-H   CC1CC[C](Cl)C1 + [H]    396
C-H   C[C]1CCC(Cl)C1 + [H]    396
C-C   [CH3] + ClC1C[CH]CC1    362
C-Cl  CC1C[CH]CC1 + [Cl]      347

## CC(C)(C)CC(N)(O)c1ccc(C#N)cc1

bond  radicals formed                          bond dissociation enthalpy (kJ/mol)
C-C   CC(C)(C)CC(N)(O)c1cc[c]cc1 + [C]#N       562
C-H   CC(C)(C)CC(N)(O)c1c[c]c(C#N)cc1 + [H]    478
C-H   CC(C)(C)CC(N)(O)c1[c]cc(C#N)cc1 + [H]    472
O-H   CC(C)(C)CC(N)([O])c1ccc(C#N)cc1 + [H]    433
N-H   CC(C)(C)CC([NH])(O)c1ccc(C#N)cc1 + [H]   428
C-H   [CH2]C(C)(C)CC(N)(O)c1ccc(C#N)cc1 + [H]  424
C-H   CC(C)(C)[CH]C(N)(O)c1ccc(C#N)cc1 + [H]   411
C-C   CC(C)(C)C[C](N)O + N#Cc1cc[c]cc1         406
C-C   [CH3] + C[C](C)CC(N)(O)c1ccc(C#N)cc1     352
C-C   C[C](C)C + [CH2]C(N)(O)c1ccc(C#N)cc1     351
C-O   CC(C)(C)C[C](N)c1ccc(C#N)cc1 + [OH]      324
C-N   CC(C)(C)C[C](O)c1ccc(C#N)cc1 + [NH2]     297
C-C   [CH2]C(C)(C)C + N#Cc1ccc([C](N)O)cc1     286

## CSCOC(=O)c1cccc(OC(C)=O)c1

bond  radicals formed                       bond dissociation enthalpy (kJ/mol)
C-H   CSCOC(=O)c1[c]ccc(OC(C)=O)c1 + [H]    480
C-H   CSCOC(=O)c1[c]c(OC(C)=O)ccc1 + [H]    479
C-H   CSCOC(=O)c1cc[c]c(OC(C)=O)c1 + [H]    475
C-H   CSCOC(=O)c1c[c]cc(OC(C)=O)c1 + [H]    474
C-C   CSCO[C]=O + CC(=O)Oc1c[c]ccc1         449
C-O   CSCOC(=O)c1c[c]ccc1 + CC([O])=O       417
C-H   [CH2]C(=O)Oc1cccc(C(=O)OCSC)c1 + [H]  413
C-O   CSC[O] + CC(=O)Oc1cccc([C]=O)c1       408
C-H   [CH2]SCOC(=O)c1cccc(OC(C)=O)c1 + [H]  399
C-H   CS[CH]OC(=O)c1cccc(OC(C)=O)c1 + [H]   393
C-C   CSCOC(=O)c1cccc(O[C]=O)c1 + [CH3]     392
C-O   [CH2]SC + CC(=O)Oc1cccc(C([O])=O)c1   339
C-O   CSCOC(=O)c1cccc([O])c1 + C[C]=O       324
C-S   [CH3] + CC(=O)Oc1cccc(C(=O)OC[S])c1   307
C-S   C[S] + [CH2]OC(=O)c1cccc(OC(C)=O)c1   300